**Bond lengths and angles of N#CCC(=O)/C=C(\N)O, calculated (isolated molecules, atoms numbered as in the SMILES, hydrogens last)**

bond: length (Å)
- N1#C2: 1.156
- C2-C3: 1.459
- C3-C4: 1.532
- C4=O5: 1.238
- C4-C6: 1.419
- C6=C7: 1.381
- C7-N8: 1.326
- C7-O9: 1.340

angle: value (degrees)
- N1-C2-C3: 178.3
- C2-C3-C4: 115.5
- C3-C4-O5: 115.7
- C3-C4-C6: 119.0
- O5-C4-C6: 125.3
- C4-C6-C7: 120.2
- C6-C7-N8: 124.0
- C6-C7-O9: 122.6
- N8-C7-O9: 113.4